**Proton affinities (calculated, gas phase, 298.15 K, ±0.02 eV)**

Cc1coc(Cl)n1

ion formed	atom	proton affinity (eV)
Cc1coc(Cl)[nH+]1	N	9.114

Cc1coc(N(C)C)n1

ion formed	atom	proton affinity (eV)
Cc1coc(N(C)C)[nH+]1	N	10.001
Cc1coc([NH+](C)C)n1	N	9.172